# Enthalpies of isomers (computed, isolated molecules, 298.15 K)

## C9H12O2 (±0.2 kcal/mol)

| isomer | enthalpy above the lowest of these (kcal/mol) |
| --- | --- |
| C=CC(C=C)O/C=C/[C@H]1CO1 | 0.8 |
| C=CC(C=C)O/C=C\[C@H]1CO1 | 0.0 |

## C10H14N2 (±0.2 kcal/mol)

| isomer | enthalpy above the lowest of these (kcal/mol) |
| --- | --- |
| NCC/N=C/Cc1ccccc1 | 0.0 |
| NCC/N=C\Cc1ccccc1 | 3.3 |

## C13H24N2 (±0.2 kcal/mol)

| isomer | enthalpy above the lowest of these (kcal/mol) |
| --- | --- |
| C=CN1CCC[C@H]2CCCC[C@@]21N(C)C | 5.8 |
| C=CN1CCC[C@H]2CCCC[C@]21N(C)C | 0.0 |

## C11H8ClN3O4 (±0.8 kcal/mol)

| isomer | enthalpy above the lowest of these (kcal/mol) |
| --- | --- |
| O=Cc1cc(NC(=O)COc2conn2)ccc1Cl | 0.0 |
| O=[N+]([O-])c1cc2c(c([N+](=O)[O-])n1)CCC[C@H]2C#CCl | 118.1 |